Electron affinities of radicals (computed, gas phase, 298.15 K, from a machine-learned potential, ±0.02 eV):

radical,anion,electron affinity (eV)
N#Cc1ccc(CC(=N)[O])cc1,N#Cc1ccc(CC(=N)[O-])cc1,3.386